## Computed conformers (gas phase, atoms numbered as in the SMILES, hydrogens last, ±0.4 kJ/mol)

### CC(=O)CCOC(=O)/C=C\P(C)C

conformer	shape	relative energy (kJ/mol)
1	C1-C2-C4-C5 172°; C2-C4-C5-O6 175°; C4-C5-O6-C7 79°; C5-O6-C7-O8 0°; O6-C7-C9-C10 173°	0.0
2	C1-C2-C4-C5 162°; C2-C4-C5-O6 -69°; C4-C5-O6-C7 -82°; C5-O6-C7-O8 1°; O6-C7-C9-C10 173°	2.1
3	C1-C2-C4-C5 159°; C2-C4-C5-O6 -71°; C4-C5-O6-C7 177°; C5-O6-C7-O8 1°; O6-C7-C9-C10 -177°	2.3
4	C1-C2-C4-C5 -159°; C2-C4-C5-O6 69°; C4-C5-O6-C7 -179°; C5-O6-C7-O8 -3°; O6-C7-C9-C10 -176°	3.2
5	C1-C2-C4-C5 -175°; C2-C4-C5-O6 -179°; C4-C5-O6-C7 -178°; C5-O6-C7-O8 0°; O6-C7-C9-C10 -175°	3.8

### CC/C=N/C(=O)CN

conformer	shape	relative energy (kJ/mol)
1	C1-C2-C3-N4 1°; C3-N4-C5-O6 49°; N4-C5-C7-N8 177°; C5-C7-N8-H17 53°	0.0
2	C1-C2-C3-N4 -119°; C3-N4-C5-O6 51°; N4-C5-C7-N8 -178°; C5-C7-N8-H17 59°	2.4
3	C1-C2-C3-N4 -120°; C3-N4-C5-O6 45°; N4-C5-C7-N8 167°; C5-C7-N8-H17 151°	5.5